Electron affinities of radicals, calculated (isolated molecules, 298.15 K, ±0.5 kcal/mol)

{"radical": "[O]CC(F)CO", "anion": "[O-]CC(F)CO", "electron_affinity_kcal_per_mol": 61.0}
{"radical": "OCC(S)C[S]", "anion": "OCC(S)C[S-]", "electron_affinity_kcal_per_mol": 62.7}
{"radical": "[O]CC(O)CC(F)F", "anion": "[O-]CC(O)CC(F)F", "electron_affinity_kcal_per_mol": 63.8}
{"radical": "[O]CC(O)Cc1ccc(C(F)(F)F)cc1", "anion": "[O-]CC(O)Cc1ccc(C(F)(F)F)cc1", "electron_affinity_kcal_per_mol": 64.1}
{"radical": "OCC([S])CS", "anion": "OCC([S-])CS", "electron_affinity_kcal_per_mol": 65.0}
{"radical": "[O]C(CO)Cc1ccc(C(F)(F)F)cc1", "anion": "[O-]C(CO)Cc1ccc(C(F)(F)F)cc1", "electron_affinity_kcal_per_mol": 68.5}
{"radical": "[O]C(CO)CC(F)F", "anion": "[O-]C(CO)CC(F)F", "electron_affinity_kcal_per_mol": 68.8}